# Bond dissociation enthalpy by substituent, calculated (gas phase, 298.15 K, machine-learned potential, ±2 kJ/mol)

substituent: molecule; product; bond dissociation enthalpy (kJ/mol)
acetamido: CC(=O)NCOC(=O)NCC(F)(F)F; CC(=O)NCOC(=O)[N]CC(F)(F)F + [H]; 464.3
tert-butyl: CC(C)(C)COC(=O)NCC(F)(F)F; CC(C)(C)COC(=O)[N]CC(F)(F)F + [H]; 457.4
vinyl: C=CCOC(=O)NCC(F)(F)F; C=CCOC(=O)[N]CC(F)(F)F + [H]; 459.3
isopropyl: CC(C)COC(=O)NCC(F)(F)F; CC(C)COC(=O)[N]CC(F)(F)F + [H]; 458.6
methyl: CCOC(=O)NCC(F)(F)F; CCOC(=O)[N]CC(F)(F)F + [H]; 458.0
chloro: O=C(NCC(F)(F)F)OCCl; O=C([N]CC(F)(F)F)OCCl + [H]; 463.9
methoxycarbonyl: COC(=O)COC(=O)NCC(F)(F)F; COC(=O)COC(=O)[N]CC(F)(F)F + [H]; 457.1
acetoxy: CC(=O)OCOC(=O)NCC(F)(F)F; CC(=O)OCOC(=O)[N]CC(F)(F)F + [H]; 466.6
bromo: O=C(NCC(F)(F)F)OCBr; O=C([N]CC(F)(F)F)OCBr + [H]; 454.0
trifluoromethyl: O=C(NCC(F)(F)F)OCC(F)(F)F; O=C([N]CC(F)(F)F)OCC(F)(F)F + [H]; 463.3
ethyl: CCCOC(=O)NCC(F)(F)F; CCCOC(=O)[N]CC(F)(F)F + [H]; 457.6
hydroxymethyl: O=C(NCC(F)(F)F)OCCO; O=C([N]CC(F)(F)F)OCCO + [H]; 460.7
phenyl: O=C(NCC(F)(F)F)OCc1ccccc1; O=C([N]CC(F)(F)F)OCc1ccccc1 + [H]; 458.0
cyano: N#CCOC(=O)NCC(F)(F)F; N#CCOC(=O)[N]CC(F)(F)F + [H]; 463.1
methylsulfonyl: CS(=O)(=O)COC(=O)NCC(F)(F)F; CS(=O)(=O)COC(=O)[N]CC(F)(F)F + [H]; 462.0
methylthio: CSCOC(=O)NCC(F)(F)F; CSCOC(=O)[N]CC(F)(F)F + [H]; 461.5
nitro: O=C(NCC(F)(F)F)OC[N+](=O)[O-]; O=C([N]CC(F)(F)F)OC[N+](=O)[O-] + [H]; 464.0
acetyl: CC(=O)COC(=O)NCC(F)(F)F; CC(=O)COC(=O)[N]CC(F)(F)F + [H]; 456.5
hydroxy: O=C(NCC(F)(F)F)OCO; O=C([N]CC(F)(F)F)OCO + [H]; 463.2
dimethylamino: CN(C)COC(=O)NCC(F)(F)F; CN(C)COC(=O)[N]CC(F)(F)F + [H]; 458.8